## Enthalpies of homolysis (computed, gas phase, 298.15 K, ±1.9 kJ/mol)

### COCC(C)CF

| bond | radicals formed | enthalpy of homolysis (kJ/mol) |
| --- | --- | --- |
| C-O | [CH3] (methyl radical) + CC(C[O])CF | 350.3 |
| C-O | C[O] (methoxy radical) + [CH2]C(C)CF | 361.9 |
| C-C | [CH2]OC + C[CH]CF | 361.3 |
| C-C | COC[CH]CF + [CH3] (methyl radical) | 381.1 |
| C-C | C[CH]COC + [CH2]F | 384.9 |
| C-F | [CH2]C(C)COC + [F] (fluorine atom) | 474.9 |
| C-H | [CH2]OCC(C)CF + [H] (hydrogen atom) | 403.1 |
| C-H | CO[CH]C(C)CF + [H] (hydrogen atom) | 399.0 |
| C-H | COC[C](C)CF + [H] (hydrogen atom) | 413.2 |
| C-H | [CH2]C(CF)COC + [H] (hydrogen atom) | 427.1 |
| C-H | COCC(C)[CH]F + [H] (hydrogen atom) | 420.2 |

### COCC(C)CN(C)C

| bond | radicals formed | enthalpy of homolysis (kJ/mol) |
| --- | --- | --- |
| C-O | [CH3] (methyl radical) + CC(C[O])CN(C)C | 346.5 |
| C-O | C[O] (methoxy radical) + [CH2]C(C)CN(C)C | 360.2 |
| C-C | [CH2]OC + C[CH]CN(C)C | 356.3 |
| C-C | COC[CH]CN(C)C + [CH3] (methyl radical) | 373.2 |
| C-C | C[CH]COC + [CH2]N(C)C | 337.9 |
| C-N | [CH2]C(C)COC + C[N]C | 332.1 |
| C-N | C[N]CC(C)COC + [CH3] (methyl radical) | 324.5 |
| C-H | [CH2]OCC(C)CN(C)C + [H] (hydrogen atom) | 401.6 |
| C-H | CO[CH]C(C)CN(C)C + [H] (hydrogen atom) | 398.0 |
| C-H | COC[C](C)CN(C)C + [H] (hydrogen atom) | 408.2 |
| C-H | [CH2]C(COC)CN(C)C + [H] (hydrogen atom) | 426.3 |
| C-H | COCC(C)[CH]N(C)C + [H] (hydrogen atom) | 385.2 |
| C-H | [CH2]N(C)CC(C)COC + [H] (hydrogen atom) | 385.7 |